Conformers, calculated (gas phase, atoms numbered as in the SMILES, hydrogens last, ±0.1 kcal/mol)

NC(=O)/C=C/[N+](=O)[O-]:

| conformer | shape | ΔE (kcal/mol) |
| --- | --- | --- |
| 1 | H9-N1-C2-O3 1°; N1-C2-C4-C5 -179°; C4-C5-N6-O7 -180° | 0.00 |
| 2 | H9-N1-C2-O3 -161°; N1-C2-C4-C5 35°; C4-C5-N6-O7 1° | 1.89 |

NC(=O)/C=C\[N+](=O)[O-]:

| conformer | shape | ΔE (kcal/mol) |
| --- | --- | --- |
| 1 | H9-N1-C2-O3 7°; N1-C2-C4-C5 39°; C4-C5-N6-O7 154°; hydrogen bond N1-H···O8 1.92 Å | 0.00 |
| 2 | H9-N1-C2-O3 -158°; N1-C2-C4-C5 -83°; C4-C5-N6-O7 6° | 0.32 |

NC(=O)/C=C/c1ccc([N+](=O)[O-])cc1:

| conformer | shape | ΔE (kcal/mol) |
| --- | --- | --- |
| 1 | H15-N1-C2-O3 -1°; N1-C2-C4-C5 -180°; C4-C5-C6-C7 4°; C8-C9-N10-O11 179° | 0.00 |
| 2 | H15-N1-C2-O3 -157°; N1-C2-C4-C5 22°; C4-C5-C6-C7 -170°; C8-C9-N10-O11 1° | 1.69 |